Molecules in contact, computed (isolated molecules, best geometry found, against the relaxed molecules far apart, ±0.1 kcal/mol)

pair: binding energy (kcal/mol), closest contact
COC[C@@H](O)Cl with CC (ethane): 2.6, H···H 2.28 Å
C1=N[C@@H]1C1CC1 with c1ccsc1 (thiophene): 3.4, H···C 2.81 Å
C[C@@H]([SiH3])Cl with C=O (formaldehyde): 3.9, H···O 2.45 Å
NCCC=C=O with C=O (formaldehyde): 4.1, H···O 2.29 Å
F (hydrogen fluoride) with c1ccccc1 (benzene): 4.4, H···C 2.38 Å
CC#C[C@@H](C)Br with C1CCOC1 (tetrahydrofuran): 5.1, H···O 2.35 Å
CSC (dimethyl sulfide) with C[N+](=O)[O-] (nitromethane): 5.7, H···O 2.54 Å
ClC1=NNCC1 with C=O (formaldehyde): 6.0, H···O 2.10 Å
C[C@@](N)(S)C#N with Cl (hydrogen chloride): 6.1, N···H 2.24 Å
N=C[N+](=O)[O-] with C1CCOC1 (tetrahydrofuran): 6.2, O···H 2.62 Å
O/C=C/[C@@H]1CO1 with Oc1ccccc1 (phenol): 8.0, O···H 1.87 Å
OC(O)CF with c1cnc[nH]1: 10.0, H···N 1.87 Å

21
COC[C@@H](O)Cl and CC, binding energy 2.6 kcal/mol
C -0.862 -1.444 -1.285
O 0.191 -0.518 -1.132
C -0.081 0.704 -1.768
C 1.063 1.640 -1.440
O 1.319 1.681 -0.090
Cl 2.531 1.126 -2.374
H -1.797 -1.043 -0.883
H -1.007 -1.698 -2.338
H -0.587 -2.338 -0.734
H -0.181 0.581 -2.849
H -1.004 1.142 -1.368
H 0.856 2.650 -1.779
H 1.296 0.770 0.228
C 0.497 -0.653 2.316
C -0.932 -0.159 2.135
H 0.565 -1.381 3.123
H 0.864 -1.134 1.409
H 1.169 0.169 2.560
H -0.995 0.576 1.334
H -1.303 0.311 3.044
H -1.604 -0.981 1.890

22
C1=N[C@@H]1C1CC1 and c1ccsc1, binding energy 3.4 kcal/mol
C -0.435 0.103 -2.334
N 0.330 0.888 -1.717
C -0.038 -0.464 -1.062
C 1.038 -1.488 -0.928
C 2.219 -1.178 -0.050
C 2.382 -1.242 -1.544
H -0.965 0.065 -3.272
H -0.717 -0.373 -0.222
H 0.688 -2.512 -0.917
H 2.237 -0.199 0.404
H 2.638 -1.975 0.545
H 2.515 -0.304 -2.062
H 2.909 -2.085 -1.965
C -2.349 1.528 1.056
C -2.283 0.535 2.073
C -1.049 0.472 2.657
S 0.028 1.612 1.975
C -1.165 2.191 0.897
H -3.230 1.739 0.470
H -3.109 -0.098 2.358
H -0.722 -0.178 3.451
H -0.921 2.962 0.188

15
C[C@@H]([SiH3])Cl and C=O, binding energy 3.9 kcal/mol
C -0.249 -0.235 1.405
C -0.326 0.379 0.020
Si -1.567 1.785 -0.129
Cl 1.289 1.061 -0.431
H -1.217 -0.666 1.665
H 0.495 -1.029 1.436
H 0.008 0.516 2.152
H -0.520 -0.395 -0.721
H -2.910 1.263 0.201
H -1.200 2.838 0.836
H -1.564 2.324 -1.499
C 1.952 -1.955 -1.235
O 0.837 -2.397 -1.103
H 2.665 -1.927 -0.398
H 2.308 -1.562 -2.198